## Conformers (computed, gas phase, atoms numbered as in the SMILES, hydrogens last, ±0.1 kcal/mol)

### FCC(Cl)CF

{"conformer": "1", "shape": "F1-C2-C3-Cl4 -176°; C2-C3-C5-F6 56°", "relative_energy_kcal_per_mol": 0.00}
{"conformer": "2", "shape": "F1-C2-C3-Cl4 70°; C2-C3-C5-F6 -170°", "relative_energy_kcal_per_mol": 1.59}
{"conformer": "3", "shape": "F1-C2-C3-Cl4 -65°; C2-C3-C5-F6 -173°", "relative_energy_kcal_per_mol": 2.51}
{"conformer": "4", "shape": "F1-C2-C3-Cl4 63°; C2-C3-C5-F6 64°", "relative_energy_kcal_per_mol": 4.05}

### FC[C@H](Cl)C[SiH3]

{"conformer": "1", "shape": "F1-C2-C3-Cl4 -176°; C2-C3-C5-Si6 -180°", "relative_energy_kcal_per_mol": 0.00}
{"conformer": "2", "shape": "F1-C2-C3-Cl4 -174°; C2-C3-C5-Si6 -64°", "relative_energy_kcal_per_mol": 0.20}
{"conformer": "3", "shape": "F1-C2-C3-Cl4 -177°; C2-C3-C5-Si6 70°", "relative_energy_kcal_per_mol": 0.67}
{"conformer": "4", "shape": "F1-C2-C3-Cl4 -65°; C2-C3-C5-Si6 178°", "relative_energy_kcal_per_mol": 0.93}
{"conformer": "5", "shape": "F1-C2-C3-Cl4 -63°; C2-C3-C5-Si6 -68°", "relative_energy_kcal_per_mol": 1.47}

### FCC[C@H](Cl)Br

{"conformer": "1", "shape": "F1-C2-C3-C4 -60°; C2-C3-C4-Cl5 -64°", "relative_energy_kcal_per_mol": 0.00}
{"conformer": "2", "shape": "F1-C2-C3-C4 -179°; C2-C3-C4-Cl5 61°", "relative_energy_kcal_per_mol": 1.49}
{"conformer": "3", "shape": "F1-C2-C3-C4 -174°; C2-C3-C4-Cl5 -63°", "relative_energy_kcal_per_mol": 1.62}
{"conformer": "4", "shape": "F1-C2-C3-C4 -82°; C2-C3-C4-Cl5 60°", "relative_energy_kcal_per_mol": 2.78}
{"conformer": "5", "shape": "F1-C2-C3-C4 81°; C2-C3-C4-Cl5 -65°", "relative_energy_kcal_per_mol": 3.08}

### FCC[C@H](Cl)[C@H]1CO1

{"conformer": "1", "shape": "F1-C2-C3-C4 -61°; C2-C3-C4-Cl5 -65°; C3-C4-C6-C7 -144°", "relative_energy_kcal_per_mol": 0.00}
{"conformer": "2", "shape": "F1-C2-C3-C4 -178°; C2-C3-C4-Cl5 -65°; C3-C4-C6-C7 -146°", "relative_energy_kcal_per_mol": 1.14}
{"conformer": "3", "shape": "F1-C2-C3-C4 177°; C2-C3-C4-Cl5 -177°; C3-C4-C6-C7 -149°", "relative_energy_kcal_per_mol": 1.39}
{"conformer": "4", "shape": "F1-C2-C3-C4 -62°; C2-C3-C4-Cl5 -66°; C3-C4-C6-C7 96°", "relative_energy_kcal_per_mol": 1.88}
{"conformer": "5", "shape": "F1-C2-C3-C4 180°; C2-C3-C4-Cl5 61°; C3-C4-C6-C7 -141°", "relative_energy_kcal_per_mol": 2.12}

### FCC[C@H](Cl)[C@@H]1CO1

{"conformer": "1", "shape": "F1-C2-C3-C4 -61°; C2-C3-C4-Cl5 -65°; C3-C4-C6-C7 -91°", "relative_energy_kcal_per_mol": 0.00}
{"conformer": "2", "shape": "F1-C2-C3-C4 -61°; C2-C3-C4-Cl5 -65°; C3-C4-C6-C7 138°", "relative_energy_kcal_per_mol": 0.31}
{"conformer": "3", "shape": "F1-C2-C3-C4 69°; C2-C3-C4-Cl5 63°; C3-C4-C6-C7 -87°", "relative_energy_kcal_per_mol": 0.75}
{"conformer": "4", "shape": "F1-C2-C3-C4 -172°; C2-C3-C4-Cl5 -61°; C3-C4-C6-C7 -91°", "relative_energy_kcal_per_mol": 1.19}
{"conformer": "5", "shape": "F1-C2-C3-C4 66°; C2-C3-C4-Cl5 -160°; C3-C4-C6-C7 49°", "relative_energy_kcal_per_mol": 1.24}